Electron affinities of radicals (computed, gas phase, 298.15 K, ±0.02 eV)

radical: anion, electron affinity (eV)
[NH]CC1CN(S)CCO1: [NH-]CC1CN(S)CCO1, 0.883
NCC1CN([S])CCO1: NCC1CN([S-])CCO1, 1.550